Calculated positions (Å), relaxed molecules. Atoms in no particular order

{"atoms": ["C", "O", "H", "C", "H", "C", "H", "N", "O", "C", "H", "O", "H", "H", "C", "N", "H", "C", "C", "H"],
 "positions": [[0.38, -0.65, 0.31], [-3.33, 1.77, 0.74], [0.59, 1.36, 1.01], [1.09, 0.49, 0.63], [-3.76, 2.01, -1.17], [2.37, -1.78, -0.37], [4.19, -0.64, -0.2], [-1.59, 0.34, 1.09], [-3.18, 1.62, -1.84], [-2.46, 1.06, 0.27], [3.04, 1.36, 0.68], [-1.0, -0.76, 0.43], [0.4, -2.66, -0.42], [-1.95, 0.1, -1.44], [2.47, 0.48, 0.44], [-2.2, 1.0, -1.06], [-2.05, 0.01, 1.92], [1.0, -1.79, -0.19], [3.12, -0.65, -0.06], [2.86, -2.66, -0.76]]}

Bonds of each atom but hydrogen, with their lengths:
C1: C4 1.38, O12 1.39, C18 1.39
O2: C10 1.22
C4: C1 1.38, H3 1.07, C15 1.39
C6: C18 1.38, C19 1.39, H20 1.08
N8: C10 1.40, O12 1.41, H17 1.00
O9: H5 0.97, N16 1.40
C10: O2 1.22, N8 1.40, N16 1.36
O12: C1 1.39, N8 1.41
C15: C4 1.39, H11 1.08, C19 1.40
N16: O9 1.40, C10 1.36, H14 1.01
C18: C1 1.39, C6 1.38, H13 1.08
C19: C6 1.39, H7 1.08, C15 1.40

Double bond: O2=C10
Aromatic bonds: C1:C4, C1:C18, C4:C15, C6:C18, C6:C19, C15:C19

SMILES: O=C(NO)NOc1ccccc1

Atoms in the order of the SMILES: O2, C10, N16, O9, N8, O12, C1, C18, C6, C19, C15, C4

---

{"atoms": ["H", "H", "C", "H", "H", "H", "C", "S", "C", "H", "C", "C", "C", "C", "H", "C", "H", "H", "C", "C", "C", "C", "C", "N", "H", "H", "C", "H", "H"],
 "positions": [[-3.19, -1.83, -3.97], [3.69, 2.47, 2.56], [-1.84, -1.7, -2.3], [-0.71, 0.57, 1.37], [-1.01, 2.31, -2.15], [2.5, 3.27, 0.56], [-1.9, -4.16, -1.96], [-1.12, -2.83, -1.21], [2.06, 2.49, 1.16], [3.83, 0.73, 4.23], [-0.57, 1.76, -1.32], [0.83, 1.95, 0.78], [0.93, 0.51, 2.73], [0.27, 0.97, 1.6], [-2.13, 0.32, -2.95], [-2.68, -3.76, -3.01], [0.31, 3.51, -0.63], [-0.24, -0.27, -0.61], [-0.79, 0.33, -1.33], [-1.59, -0.28, -2.22], [-2.64, -2.35, -3.2], [2.18, 1.03, 3.08], [0.17, 2.46, -0.43], [2.83, 0.61, 4.24], [0.47, -0.24, 3.36], [2.58, -0.32, 4.54], [2.73, 2.04, 2.29], [-3.25, -4.44, -3.62], [-1.74, -5.16, -1.6]]}

Bonds of each atom but hydrogen, with their lengths:
C3: S8 1.73, C20 1.44, C21 1.37
C7: S8 1.71, C16 1.37, H29 1.07
S8: C3 1.73, C7 1.71
C9: H6 1.08, C12 1.40, C27 1.39
C11: H5 1.09, C19 1.45, C23 1.35
C12: C9 1.40, C14 1.40, C23 1.47
C13: C14 1.39, C22 1.40, H25 1.08
C14: H4 1.08, C12 1.40, C13 1.39
C16: C7 1.37, C21 1.42, H28 1.08
C19: C11 1.45, H18 1.09, C20 1.34
C20: C3 1.44, H15 1.09, C19 1.34
C21: H1 1.08, C3 1.37, C16 1.42
C22: C13 1.40, N24 1.39, C27 1.40
C23: C11 1.35, C12 1.47, H17 1.08
N24: H10 1.01, C22 1.39, H26 1.01
C27: H2 1.09, C9 1.39, C22 1.40

Double bonds: C11=C23, C19=C20
Aromatic bonds: C3:S8, C3:C21, C7:S8, C7:C16, C9:C12, C9:C27, C12:C14, C13:C14, C13:C22, C16:C21, C22:C27

SMILES: Nc1ccc(/C=C\C=C\c2cccs2)cc1

Atoms in the order of the SMILES: N24, C22, C27, C9, C12, C23, C11, C19, C20, C3, C21, C16, C7, S8, C14, C13

---

{"atoms": ["C", "H", "H", "C", "C", "O", "C", "H", "C", "H", "C", "H", "C", "C", "H", "C", "C", "H", "C", "H", "C", "H", "H", "H", "H", "H", "O", "F", "C"],
 "positions": [[0.51, 1.54, 0.22], [-1.61, 1.28, 0.37], [1.92, -0.05, 0.41], [-1.04, -2.76, -2.02], [-1.63, -0.51, -1.49], [-0.41, 2.49, -1.74], [-1.73, -1.6, -2.34], [2.49, 0.31, 2.73], [0.63, 1.77, -1.26], [-2.34, -1.58, -3.23], [1.78, 0.96, 0.8], [0.25, -3.78, -0.66], [-0.71, 0.3, 2.01], [-0.26, -2.85, -0.88], [2.64, 1.54, 0.47], [-0.17, -1.75, -0.04], [0.36, 0.42, 2.8], [-2.17, 0.4, -1.72], [-0.73, 0.67, 0.55], [0.28, 0.15, 3.84], [1.7, 0.93, 2.32], [0.41, -1.82, 0.87], [1.86, 1.93, 2.73], [-1.63, -0.09, 2.42], [-0.26, 2.57, -2.69], [0.32, 2.52, 0.67], [1.52, 1.38, -1.97], [-1.14, -3.82, -2.83], [-0.84, -0.56, -0.33]]}

Bonds of each atom but hydrogen, with their lengths:
C1: C9 1.50, C11 1.51, C19 1.55, H26 1.09
C4: C7 1.39, C14 1.38, F28 1.34
C5: C7 1.39, H18 1.08, C29 1.40
O6: C9 1.35, H25 0.97
C7: C4 1.39, C5 1.39, H10 1.08
C9: C1 1.50, O6 1.35, O27 1.20
C11: C1 1.51, H3 1.09, H15 1.09, C21 1.52
C13: C17 1.34, C19 1.51, H24 1.08
C14: C4 1.38, H12 1.08, C16 1.39
C16: C14 1.39, H22 1.08, C29 1.40
C17: C13 1.34, H20 1.08, C21 1.51
C19: C1 1.55, H2 1.09, C13 1.51, C29 1.52
C21: H8 1.08, C11 1.52, C17 1.51, H23 1.09
O27: C9 1.20
F28: C4 1.34
C29: C5 1.40, C16 1.40, C19 1.52

Double bonds: C9=O27, C13=C17
Aromatic bonds: C4:C7, C4:C14, C5:C7, C5:C29, C14:C16, C16:C29

SMILES: O=C(O)[C@@H]1CCC=C[C@@H]1c1ccc(F)cc1

Atoms in the order of the SMILES: O27, C9, O6, C1, C11, C21, C17, C13, C19, C29, C5, C7, C4, F28, C14, C16

---

{"atoms": ["H", "H", "C", "C", "C", "S", "C", "H", "C", "C", "C", "C", "C", "H", "H", "H", "H", "H", "C", "H", "C", "C", "H", "Cl", "H"],
 "positions": [[2.85, -0.39, 2.23], [2.67, 2.85, 2.13], [-2.52, -1.9, -1.98], [-1.48, -2.36, -1.17], [-2.74, -0.54, -2.15], [3.37, 1.83, 2.65], [2.49, 0.58, 0.37], [0.79, 0.47, 3.4], [-0.67, -1.44, -0.53], [-0.87, -0.07, -0.69], [0.95, 0.57, 2.33], [2.36, 0.51, 1.86], [-0.09, 0.77, 1.52], [1.61, 0.84, -1.51], [-1.09, 0.82, 1.93], [-1.32, -3.42, -1.06], [-2.09, 1.43, -1.63], [-0.33, 1.92, -0.25], [1.45, 0.78, -0.44], [-3.55, -0.21, -2.79], [0.03, 0.92, 0.03], [-1.91, 0.37, -1.5], [3.49, 0.49, -0.04], [-3.54, -3.04, -2.79], [0.14, -1.78, 0.1]]}

Bonds of each atom but hydrogen, with their lengths:
C3: C4 1.40, C5 1.39, Cl24 1.73
C4: C3 1.40, C9 1.38, H16 1.08
C5: C3 1.39, H20 1.08, C22 1.39
S6: H2 1.34, C12 1.84
C7: C12 1.50, C19 1.33, H23 1.08
C9: C4 1.38, C10 1.39, H25 1.08
C10: C9 1.39, C21 1.52, C22 1.39
C11: H8 1.09, C12 1.49, C13 1.33
C12: H1 1.09, S6 1.84, C7 1.50, C11 1.49
C13: C11 1.33, H15 1.08, C21 1.50
C19: C7 1.33, H14 1.08, C21 1.50
C21: C10 1.52, C13 1.50, H18 1.10, C19 1.50
C22: C5 1.39, C10 1.39, H17 1.08
Cl24: C3 1.73

Double bonds: C7=C19, C11=C13
Aromatic bonds: C3:C4, C3:C5, C4:C9, C5:C22, C9:C10, C10:C22

SMILES: S[C@H]1C=C[C@H](c2ccc(Cl)cc2)C=C1

Atoms in the order of the SMILES: S6, C12, C11, C13, C21, C10, C22, C5, C3, Cl24, C4, C9, C19, C7